## Conformers of CC(=O)N[C@@H]1CCC[C@@H]1c1ccccc1, calculated (isolated molecules, atoms numbered as in the SMILES, hydrogens last, ±0.1 kcal/mol)

conformer,shape,relative energy (kcal/mol)
1,C1-C2-N4-C5 -174°; C2-N4-C5-C6 -170°; C8-C9-C10-C11 154°,0.00
2,C1-C2-N4-C5 175°; C2-N4-C5-C6 -85°; C8-C9-C10-C11 152°,0.65
3,C1-C2-N4-C5 -172°; C2-N4-C5-C6 -76°; C8-C9-C10-C11 -170°,1.28
4,C1-C2-N4-C5 -171°; C2-N4-C5-C6 -79°; C8-C9-C10-C11 18°,1.32
5,C1-C2-N4-C5 -174°; C2-N4-C5-C6 -126°; C8-C9-C10-C11 -156°,1.47